# Electron affinities of radicals (computed, isolated molecules, 298.15 K, from a machine-learned potential, ±2 kJ/mol)

radical,anion,electron affinity (kJ/mol)
[CH2]S(=O)c1cccc(CCl)c1,[CH2-]S(=O)c1cccc(CCl)c1,207.7
[S]C=Cc1cccc(-c2cccs2)c1,[S-]C=Cc1cccc(-c2cccs2)c1,243.5
[S]c1cccc(C=CCCl)c1,[S-]c1cccc(C=CCCl)c1,249.6
[S]c1cccc(C=Cc2ccc(Cl)cc2)c1,[S-]c1cccc(C=Cc2ccc(Cl)cc2)c1,250.8